Computed positions (Å), relaxed molecules. Atoms in no particular order

atom,x (Å),y (Å),z (Å)
H1,1.255,-3.359,0.375
C2,-0.819,-0.243,1.299
H3,-1.217,-5.036,2.250
H4,-1.526,-1.371,2.968
H5,0.253,1.914,-3.956
C6,0.065,0.988,-0.688
H7,0.116,-0.101,-2.539
C8,0.064,2.264,-0.115
H9,1.381,-1.353,-1.021
H10,-0.739,-3.694,4.181
C11,0.133,3.399,-0.907
C12,-0.155,-2.532,1.780
C13,-0.010,-0.220,0.160
C14,0.727,-1.362,-0.159
H15,0.032,2.366,0.960
C16,0.137,0.877,-2.080
C17,0.205,3.272,-2.296
H18,0.142,4.381,-0.459
C19,0.657,-2.496,0.640
H20,-1.412,0.624,1.552
H21,1.057,-4.708,2.918
N22,0.331,5.389,-3.786
C23,0.207,2.006,-2.882
C24,0.276,4.443,-3.120
C25,-0.888,-1.382,2.093
Si26,-0.269,-4.066,2.832

Bonds of each atom but hydrogen, with their lengths:
C2: C13 1.397, H20 1.080, C25 1.390
C6: C8 1.399, C13 1.478, C16 1.398
C8: C6 1.399, C11 1.386, H15 1.080
C11: C8 1.386, C17 1.397, H18 1.079
C12: C19 1.400, C25 1.399, Si26 1.864
C13: C2 1.397, C6 1.478, C14 1.396
C14: H9 1.082, C13 1.396, C19 1.389
C16: C6 1.398, H7 1.081, C23 1.387
C17: C11 1.397, C23 1.395, C24 1.434
C19: H1 1.083, C12 1.400, C14 1.389
N22: C24 1.158
C23: H5 1.079, C16 1.387, C17 1.395
C24: C17 1.434, N22 1.158
C25: C2 1.390, H4 1.083, C12 1.399
Si26: H3 1.476, H10 1.476, C12 1.864, H21 1.476

Triple bond: N22#C24
Aromatic bonds: C2:C13, C2:C25, C6:C8, C6:C16, C8:C11, C11:C17, C12:C19, C12:C25, C13:C14, C14:C19, C16:C23, C17:C23

SMILES: N#Cc1ccc(-c2ccc([SiH3])cc2)cc1

Atoms in the order of the SMILES: N22, C24, C17, C11, C8, C6, C13, C14, C19, C12, Si26, C25, C2, C16, C23

atom,x (Å),y (Å),z (Å)
H1,-2.571,-3.175,-2.393
H2,0.450,2.787,-0.090
C3,1.757,0.263,-0.227
C4,-1.003,-2.266,-1.229
H5,-2.457,-1.542,0.195
H6,2.767,0.184,0.185
H7,-2.634,-1.408,-2.338
C8,-1.969,-2.268,-2.401
C9,0.981,4.017,2.775
H10,-2.302,-3.303,0.155
C11,0.903,0.964,0.809
C12,-0.172,-1.002,-1.193
H13,1.133,-1.728,0.329
H14,1.981,4.358,2.539
H15,0.501,4.449,3.641
C16,-1.749,-2.366,0.107
O17,-0.588,0.056,-1.618
H18,-1.443,-2.213,-3.353
H19,2.016,2.787,0.690
H20,-0.627,2.764,2.292
H21,1.822,0.889,-1.117
H22,1.849,-1.631,-1.269
C23,0.367,3.101,2.029
O24,0.195,0.342,1.570
H25,-1.073,-2.316,0.958
C26,1.202,-1.104,-0.562
H27,-0.315,-3.114,-1.305
C28,0.977,2.474,0.820

Bonds of each atom but hydrogen, with their lengths:
C3: H6 1.094, C11 1.515, H21 1.090, C26 1.513
C4: C8 1.519, C12 1.513, C16 1.533, H27 1.095
C8: H1 1.089, C4 1.519, H7 1.089, H18 1.089
C9: H14 1.083, H15 1.080, C23 1.331
C11: C3 1.515, O24 1.211, C28 1.512
C12: C4 1.513, O17 1.214, C26 1.515
C16: C4 1.533, H5 1.090, H10 1.089, H25 1.088
O17: C12 1.214
C23: C9 1.331, H20 1.082, C28 1.492
O24: C11 1.211
C26: C3 1.513, C12 1.515, H13 1.090, H22 1.094
C28: H2 1.097, C11 1.512, H19 1.093, C23 1.492

Double bonds: C9=C23, C11=O24, C12=O17

SMILES: C=CCC(=O)CCC(=O)C(C)C

Atoms in the order of the SMILES: C9, C23, C28, C11, O24, C3, C26, C12, O17, C4, C8, C16